**Conformers, computed (isolated molecules, atoms numbered as in the SMILES, hydrogens last, ±0.4 kJ/mol)**

COC(=O)CC(=O)C1CC1:

conformer  shape                                                                   ΔE (kJ/mol)
1          C1-O2-C3-O4 0°; O2-C3-C5-C6 -94°; C3-C5-C6-O7 124°; C5-C6-C8-C9 -145°   0.0
2          C1-O2-C3-O4 4°; O2-C3-C5-C6 84°; C3-C5-C6-O7 -1°; C5-C6-C8-C9 -148°     0.4
3          C1-O2-C3-O4 0°; O2-C3-C5-C6 -173°; C3-C5-C6-O7 114°; C5-C6-C8-C9 -142°  1.8
4          C1-O2-C3-O4 -1°; O2-C3-C5-C6 159°; C3-C5-C6-O7 -115°; C5-C6-C8-C9 140°  1.8

FC/C=C/c1cccc(Cl)c1:

conformer  shape                               ΔE (kJ/mol)
1          F1-C2-C3-C4 -1°; C3-C4-C5-C6 -170°  0.0
2          F1-C2-C3-C4 122°; C3-C4-C5-C6 -11°  0.3

19
FC/C=C/c1cccc(Cl)c1 conformer 1, 0.0 kJ/mol
F 1.674 3.414 1.098
C 1.213 2.571 2.092
C 0.610 1.334 1.521
C 0.521 1.085 0.212
C -0.056 -0.117 -0.401
C 0.107 -0.317 -1.773
C -0.410 -1.446 -2.397
C -1.106 -2.398 -1.665
C -1.273 -2.191 -0.300
Cl -2.146 -3.364 0.630
C -0.764 -1.073 0.335
H 0.479 3.124 2.680
H 2.058 2.328 2.737
H 0.245 0.626 2.256
H 0.919 1.822 -0.475
H 0.647 0.419 -2.352
H -0.271 -1.587 -3.459
H -1.516 -3.280 -2.133
H -0.931 -0.951 1.395

19
FC/C=C/c1cccc(Cl)c1 conformer 2, 0.3 kJ/mol
F -1.886 -3.817 0.885
C -0.807 -3.122 1.425
C -0.392 -2.034 0.501
C -0.356 -0.751 0.874
C 0.065 0.384 0.045
C 0.690 0.226 -1.196
C 1.050 1.333 -1.949
C 0.801 2.622 -1.484
C 0.188 2.774 -0.250
Cl -0.131 4.365 0.353
C -0.178 1.676 0.515
H -1.114 -2.722 2.391
H -0.008 -3.850 1.573
H -0.119 -2.337 -0.503
H -0.674 -0.501 1.881
H 0.908 -0.764 -1.570
H 1.535 1.199 -2.905
H 1.080 3.490 -2.061
H -0.654 1.827 1.474

C[Si](C)(C)c1nnc(CSc2ccccc2)[nH]1:

conformer  shape                                                                           ΔE (kJ/mol)
1          C1-Si2-C5-N6 56°; N7-C8-C9-S10 146°; C8-C9-S10-C11 -60°; C9-S10-C11-C12 170°    0.0
2          C1-Si2-C5-N6 -168°; N7-C8-C9-S10 144°; C8-C9-S10-C11 -54°; C9-S10-C11-C12 158°  0.2
3          C1-Si2-C5-N6 37°; N7-C8-C9-S10 142°; C8-C9-S10-C11 -53°; C9-S10-C11-C12 157°    0.5
4          C1-Si2-C5-N6 172°; N7-C8-C9-S10 111°; C8-C9-S10-C11 64°; C9-S10-C11-C12 63°     1.4
5          C1-Si2-C5-N6 145°; N7-C8-C9-S10 106°; C8-C9-S10-C11 59°; C9-S10-C11-C12 -114°   1.8

CO[C@@H]1C[C@@H](CN)CCC1=O:

conformer  shape                                                     ΔE (kJ/mol)
1          C1-O2-C3-C4 -173°; C4-C5-C6-N7 -174°; C5-C6-N7-H21 -174°  0.0
2          C1-O2-C3-C4 -172°; C4-C5-C6-N7 -62°; C5-C6-N7-H21 -66°    0.6
3          C1-O2-C3-C4 -172°; C4-C5-C6-N7 -63°; C5-C6-N7-H21 63°     1.7
4          C1-O2-C3-C4 -173°; C4-C5-C6-N7 62°; C5-C6-N7-H21 59°      3.7

CO[C@@H]1C[C@H](CN)CCC1=O:

conformer  shape                                                   ΔE (kJ/mol)
1          C1-O2-C3-C4 -166°; C4-C5-C6-N7 174°; C5-C6-N7-H21 -71°  0.0
2          C1-O2-C3-C4 -165°; C4-C5-C6-N7 63°; C5-C6-N7-H21 -75°   0.4
3          C1-O2-C3-C4 -165°; C4-C5-C6-N7 62°; C5-C6-N7-H21 56°    1.5
4          C1-O2-C3-C4 -165°; C4-C5-C6-N7 175°; C5-C6-N7-H21 -56°  1.8
5          C1-O2-C3-C4 -166°; C4-C5-C6-N7 -61°; C5-C6-N7-H21 77°   2.0

C[Si](C)(C)N(C(=O)[C@@H]1[C@@H](C#N)OO[C@@H]1CN)C(F)F:

conformer  shape                                                                                                ΔE (kJ/mol)
1          C1-Si2-N5-C6 -64°; Si2-N5-C6-O7 2°; N5-C6-C8-C9 -147°; O13-C14-C15-N16 171°; C14-C15-N16-H34 165°    0.0
2          C1-Si2-N5-C6 70°; Si2-N5-C6-O7 -6°; N5-C6-C8-C9 -146°; O13-C14-C15-N16 172°; C14-C15-N16-H34 149°    2.3
3          C1-Si2-N5-C6 -63°; Si2-N5-C6-O7 2°; N5-C6-C8-C9 -153°; O13-C14-C15-N16 62°; C14-C15-N16-H34 61°      4.9
4          C1-Si2-N5-C6 -64°; Si2-N5-C6-O7 -164°; N5-C6-C8-C9 -152°; O13-C14-C15-N16 63°; C14-C15-N16-H34 178°  6.1
5          C1-Si2-N5-C6 57°; Si2-N5-C6-O7 8°; N5-C6-C8-C9 175°; O13-C14-C15-N16 -76°; C14-C15-N16-H34 -172°     6.7